Conformers of COC[C@@H]1C=C[C@H](C2CC2)C=C1 (calculated, isolated molecules, atoms numbered as in the SMILES, hydrogens last, from a machine-learned potential, ±0.4 kJ/mol)

conformer: shape | energy above the lowest (kJ/mol)
1: C1-O2-C3-C4 176°; O2-C3-C4-C5 -64°; C6-C7-C8-C9 153° | 0.00
2: C1-O2-C3-C4 178°; O2-C3-C4-C5 -62°; C6-C7-C8-C9 30° | 4.24
3: C1-O2-C3-C4 180°; O2-C3-C4-C5 63°; C6-C7-C8-C9 153° | 4.52
4: C1-O2-C3-C4 178°; O2-C3-C4-C5 -63°; C6-C7-C8-C9 -81° | 4.60
5: C1-O2-C3-C4 -81°; O2-C3-C4-C5 -60°; C6-C7-C8-C9 83° | 5.17